**Computed geometry (isolated molecules, Å, at the energy minimum)**

48
C19H24BrFO2S
C -3.46 1.05 1.21
H -3.53 0.75 -3.44
H 4.98 -0.20 -0.95
H -2.06 -1.23 -3.47
C -2.99 0.46 -0.09
H -1.59 -2.22 1.20
C -3.48 0.94 -1.32
C -2.10 -0.61 -0.11
H -2.88 1.94 1.45
C -3.14 0.35 -2.52
H -4.49 1.36 1.11
C 0.33 0.55 1.42
C 4.66 0.84 -0.84
C -2.30 -0.76 -2.53
H 1.88 2.17 -0.71
H 4.08 2.12 0.81
C -1.43 -1.14 1.15
H 4.67 0.54 1.35
O 2.33 0.41 2.86
C 3.46 1.12 -1.78
C -3.33 0.04 2.35
H 1.84 2.02 1.76
H 2.69 -0.55 0.39
H 3.58 2.07 -2.30
H -0.14 -2.38 -3.14
H 0.49 -1.18 0.10
H -1.84 -1.22 3.26
H -1.60 -3.38 -2.93
H -3.63 0.50 3.29
C -1.91 -0.49 2.45
H -0.07 -3.86 -2.17
C 0.08 -0.90 1.07
H -0.03 1.14 0.59
H 5.52 1.47 -1.05
H 3.38 0.35 -2.55
C -1.80 -1.24 -1.33
S -0.72 0.85 2.87
H 1.99 -0.48 2.97
Br -4.63 2.44 -1.37
C 1.80 0.93 1.65
F 0.70 -1.74 2.01
C 2.67 0.55 0.46
H -4.00 -0.80 2.17
H 1.37 0.61 -1.33
O -0.99 -2.34 -1.24
C 4.10 1.05 0.57
C 2.21 1.14 -0.88
C -0.69 -3.02 -2.45
SMILES: COc1ccc(Br)c2c1[C@H]1[C@H](F)[C@H]([C@@H](O)C3CCCC3)S[C@H]1CC2

18
C7H6BrN3O
C -1.07 -1.14 1.14
H 1.57 -0.15 2.55
O 1.59 1.01 -0.11
C 1.93 1.73 -1.29
N 0.70 -0.54 2.22
H 1.17 2.48 -1.51
Br -3.54 -2.23 0.20
H 2.04 1.06 -2.13
H -2.32 -0.57 -1.93
N -1.10 -1.70 2.39
H 2.87 2.22 -1.08
C -1.97 -1.22 0.06
C 0.43 0.32 -0.14
H -0.27 0.75 -2.12
C 0.09 -0.39 1.02
C -1.65 -0.53 -1.09
N -0.04 -1.33 3.03
C -0.46 0.23 -1.19
SMILES: COc1ccc(Br)c2nn[nH]c12

29
C11H11F3NO2P
F -3.84 1.48 0.66
C 2.52 -2.62 1.91
C -1.18 2.00 0.16
H 0.42 1.60 2.56
C -2.90 0.54 0.82
H -1.52 3.00 0.42
C 1.84 -1.91 0.87
P 0.66 1.98 0.14
C 1.59 -0.54 1.02
H 1.61 -3.63 -0.39
H 0.31 -0.83 -3.80
H -1.54 1.74 -0.84
C 0.94 0.18 0.03
F -2.88 -0.17 -0.32
O -1.70 1.06 1.13
F -3.27 -0.26 1.80
C 1.43 -2.57 -0.28
H 0.63 3.31 2.13
O -0.08 0.26 -2.07
H 0.45 -2.39 -2.17
N 3.07 -3.20 2.75
C -0.53 -0.39 -3.25
C 0.96 2.29 1.92
H 2.03 2.24 2.13
H -0.99 0.39 -3.85
H 1.92 -0.05 1.93
C 0.77 -1.87 -1.28
C 0.54 -0.50 -1.14
H -1.27 -1.15 -3.01
SMILES: COc1ccc(C#N)cc1[P@](C)COC(F)(F)F

20
C8H6BrNO4
H 2.66 -0.81 -0.45
H -0.55 -2.15 2.61
H -2.27 -2.50 2.34
C 2.50 1.39 -1.84
C 0.71 -1.00 0.41
O 3.57 0.91 -1.98
C 0.13 1.38 -0.93
C 1.40 0.81 -1.04
O -2.64 1.50 1.06
C -1.33 -2.23 1.86
C -0.57 -0.44 0.54
C 1.67 -0.38 -0.36
O -2.60 1.85 -1.09
H -0.13 2.28 -1.46
N -2.13 1.41 -0.05
C -0.82 0.76 -0.15
H -1.07 -3.00 1.13
O -1.57 -0.98 1.23
Br 2.09 3.09 -2.73
H 0.94 -1.92 0.91
SMILES: COc1ccc(C(=O)Br)cc1[N+](=O)[O-]

45
C16H23N3O3
H 1.07 -2.80 -0.58
H 1.02 -4.28 2.83
O 1.61 4.28 -0.13
H -0.83 -0.01 3.00
C -0.24 -1.89 0.91
C -0.20 1.65 -0.59
H -2.29 -0.74 2.33
H -1.19 -2.99 2.43
H 2.53 -2.27 1.36
C -1.08 1.55 -2.85
C 0.65 -2.33 3.26
H -1.40 -0.41 -3.66
H 0.16 1.93 1.51
H 0.16 -3.94 0.41
H 1.24 -1.42 3.32
N 2.56 2.47 0.85
H 0.33 -2.59 4.27
C -0.65 -0.48 -1.66
H -1.14 0.97 -5.47
N 1.52 -3.40 2.77
C -0.19 0.24 -0.56
H -0.65 -1.56 -1.65
C 0.15 2.51 0.60
H -1.77 -1.16 3.96
H -0.89 4.04 -2.73
C 0.72 -3.00 0.44
H -2.21 2.35 -5.78
H -0.58 3.31 0.68
C 1.91 -3.17 1.38
C -1.93 1.60 -5.06
O 1.26 -0.08 1.29
H 0.00 4.19 -1.30
O -1.48 2.30 -3.91
C -1.08 0.17 -2.81
H 3.48 2.82 0.63
H -2.80 0.98 -4.82
C 0.35 -0.52 0.60
H 2.53 -4.00 1.05
C -0.64 2.31 -1.74
N -0.72 3.69 -1.80
C -0.59 -2.08 2.40
C -1.42 -0.93 2.95
H -1.18 -1.98 0.35
H 2.42 1.51 1.12
C 1.51 3.18 0.40
SMILES: COc1ccc(C(=O)[C@H]2CCNC[C@H]2C)c(CC(N)=O)c1N